## Proton affinities of CC(=O)N(C)c1ccc(C(O)c2cnn[nH]2)cc1[Si](C)(C)C (calculated, gas phase, 298.15 K, from a machine-learned potential, ±0.7 kcal/mol)

ion formed: atom; proton affinity (kcal/mol)
CC(=O)N(C)c1ccc(C(O)c2c[nH+]n[nH]2)cc1[Si](C)(C)C: N; 224.3
CC(=[OH+])N(C)c1ccc(C(O)c2cnn[nH]2)cc1[Si](C)(C)C: O; 220.3
CC(=O)N(C)c1ccc(C(O)c2cn[nH+][nH]2)cc1[Si](C)(C)C: N; 213.1